**Reaction thermochemistry, computed (gas phase, 298.15 K, from a machine-learned potential, ±0.7 kcal/mol)**

| reaction | type | heat of reaction (kcal/mol) | Gibbs energy of reaction (kcal/mol) |
| --- | --- | --- | --- |
| C=CN1CC1C1CO1 + ClCl (chlorine) ⇌ C=CN1CC1C1(Cl)CO1 + Cl (hydrogen chloride) | chlorination of a saturated carbon | -29.9 | -29.3 |
| C=CN1CC1C1CO1 + Cl (hydrogen chloride) ⇌ ClCCN1CC1C1CO1 | addition of hydrogen chloride to the C=C bond | -13.1 | -2.4 |
| C=CN1CC1C1CO1 + O (water) ⇌ CC(O)N1CC1C1CO1 | addition of water to the C=C bond | -15.0 | -3.9 |
| C=CN1CC1C1CO1 + O (water) ⇌ OCCN1CC1C1CO1 | addition of water to the C=C bond | -10.7 | 1.7 |
| C=CN1CC1C1CO1 + Br (hydrogen bromide) ⇌ CC(Br)N1CC1C1CO1 | addition of hydrogen bromide to the C=C bond | -19.3 | -8.5 |
| C=CN1CC1C1CO1 + Cl (hydrogen chloride) ⇌ CC(Cl)N1CC1C1CO1 | addition of hydrogen chloride to the C=C bond | -18.6 | -7.9 |
| C=CN1CC1C1CO1 + C=CC=C (1,3-butadiene) ⇌ C1=CCC(N2CC2C2CO2)CC1 | Diels-Alder reaction with 1,3-butadiene | -40.0 | -25.2 |
| C=CN1CC1C1CO1 + Br (hydrogen bromide) ⇌ BrCCN1CC1C1CO1 | addition of hydrogen bromide to the C=C bond | -15.2 | -4.4 |
| C#CN(O)c1cc(F)ccc1Cl + [H][H] (hydrogen) ⇌ C=CN(O)c1cc(F)ccc1Cl | hydrogenation of the C#C bond to C=C | -50.1 | -40.9 |
| C#CN(O)c1cc(F)ccc1Cl + ClCl (chlorine) ⇌ C#CN(O)c1cc(F)cc(Cl)c1Cl + Cl (hydrogen chloride) | chlorination of the aromatic ring | -26.1 | -25.4 |
| C#CN(O)c1cc(F)ccc1Cl + ClCl (chlorine) ⇌ C#CN(O)c1cc(F)c(Cl)cc1Cl + Cl (hydrogen chloride) | chlorination of the aromatic ring | -25.7 | -25.2 |
| C#CN(O)c1cc(F)ccc1Cl + O[N+](=O)[O-] (nitric acid) ⇌ C#CN(O)c1cc(F)cc([N+](=O)[O-])c1Cl + O (water) | nitration of the aromatic ring with nitric acid | -21.2 | -19.7 |
| C#CN(O)c1cc(F)ccc1Cl + O[N+](=O)[O-] (nitric acid) ⇌ C#CN(O)c1cc(F)c([N+](=O)[O-])cc1Cl + O (water) | nitration of the aromatic ring with nitric acid | -21.7 | -20.3 |
| O=C(NCO)OCBr ⇌ O=CNC(=O)OCBr + [H][H] (hydrogen) | loss of hydrogen from the alcohol | 12.4 | 3.5 |
| O=C(NCO)OCBr + O (water) ⇌ O=C(O)NCO + OCBr | hydrolysis of the C(=O)-O bond | 0.5 | -0.9 |
| O=C(NCO)OCBr + N (ammonia) ⇌ NCOC(=O)NCO + Br (hydrogen bromide) | exchange of bromine for amino | -2.4 | -2.0 |
| O=C(NCO)OCBr + Cl (hydrogen chloride) ⇌ O=C(NCO)OCCl + Br (hydrogen bromide) | exchange of bromine for chlorine | 3.3 | 3.0 |
| O=C(NCO)OCBr + ClCl (chlorine) ⇌ O=C(NC(O)Cl)OCBr + Cl (hydrogen chloride) | chlorination of a saturated carbon | -28.6 | -27.8 |
| O=C(NCO)OCBr + O (water) ⇌ NCO + O=C(O)OCBr | hydrolysis of the C(=O)-N bond | 9.3 | 8.0 |
| O=C(NCO)OCBr + ClCl (chlorine) ⇌ O=C(NCO)OC(Cl)Br + Cl (hydrogen chloride) | chlorination of a saturated carbon | -24.8 | -24.2 |
| CSC1COC(c2ccccc2)C1 + O[N+](=O)[O-] (nitric acid) ⇌ CSC1COC(c2cccc([N+](=O)[O-])c2)C1 + O (water) | nitration of the aromatic ring with nitric acid | -30.5 | -28.8 |
| CSC1COC(c2ccccc2)C1 + OO (hydrogen peroxide) ⇌ CS(=O)C1COC(c2ccccc2)C1 + O (water) | oxidation of the sulfur atom with hydrogen peroxide | -52.8 | -50.9 |
| CSC1COC(c2ccccc2)C1 + ClCl (chlorine) ⇌ CSC1COC(c2ccc(Cl)cc2)C1 + Cl (hydrogen chloride) | chlorination of the aromatic ring | -29.5 | -28.9 |
| CSC1COC(c2ccccc2)C1 + ClCl (chlorine) ⇌ CSC1COC(c2cccc(Cl)c2)C1 + Cl (hydrogen chloride) | chlorination of the aromatic ring | -29.3 | -28.6 |
| CSC1COC(c2ccccc2)C1 + ClCl (chlorine) ⇌ CSC1COC(Cl)(c2ccccc2)C1 + Cl (hydrogen chloride) | chlorination of a saturated carbon | -34.2 | -32.7 |
| CSC1COC(c2ccccc2)C1 + ClCl (chlorine) ⇌ CSC1COC(c2ccccc2)C1Cl + Cl (hydrogen chloride) | chlorination of a saturated carbon | -29.3 | -27.9 |
| CSC1COC(c2ccccc2)C1 + O[N+](=O)[O-] (nitric acid) ⇌ CSC1COC(c2ccc([N+](=O)[O-])cc2)C1 + O (water) | nitration of the aromatic ring with nitric acid | -31.0 | -29.5 |
| CC(=O)OC(C)(C)CC(=O)O + ClCl (chlorine) ⇌ CC(=O)OC(C)(CCl)CC(=O)O + Cl (hydrogen chloride) | chlorination of a saturated carbon | -27.8 | -27.4 |
| CC(=O)OC(C)(C)CC(=O)O ⇌ CC(=O)OC(C)(C)C + O=C=O (carbon dioxide) | loss of carbon dioxide | -8.0 | -19.2 |
| CC(=O)OC(C)(C)CC(=O)O + CO (methanol) ⇌ COC(=O)CC(C)(C)OC(C)=O + O (water) | esterification with methanol | -5.2 | -3.8 |
| CC(=O)OC(C)(C)CC(=O)O + ClCl (chlorine) ⇌ CC(=O)OC(C)(C)C(Cl)C(=O)O + Cl (hydrogen chloride) | chlorination of a saturated carbon | -24.3 | -23.8 |
| CC(=O)OC(C)(C)CC(=O)O + O (water) ⇌ CC(=O)O (acetic acid) + CC(C)(O)CC(=O)O | hydrolysis of the C(=O)-O bond | -1.1 | -2.7 |
| CC(=O)OC(C)(C)CC(=O)O + C (methane) ⇌ CC (ethane) + CC(=O)OC(C)CC(=O)O | exchange of groups with methane | 3.9 | 2.0 |
| CC(=O)OC(C)(C)CC(=O)O + CN (methylamine) ⇌ CNC(=O)CC(C)(C)OC(C)=O + O (water) | condensation of the acid with methylamine | -8.8 | -8.1 |
| CC(=O)OC(C)(C)CC(=O)O + C (methane) ⇌ CC(=O)OC(C)C + CCC(=O)O (propionic acid) | exchange of groups with methane | 2.7 | -0.9 |
| CCC1CCC(CO)CC1 ⇌ CCC1CCC(C=O)CC1 + [H][H] (hydrogen) | loss of hydrogen from the alcohol | 16.7 | 8.0 |
| CCC1CCC(CO)CC1 + ClCl (chlorine) ⇌ CC(Cl)C1CCC(CO)CC1 + Cl (hydrogen chloride) | chlorination of a saturated carbon | -31.7 | -30.8 |
| CCC1CCC(CO)CC1 + C (methane) ⇌ CC (ethane) + CC1CCC(CO)CC1 | exchange of groups with methane | 2.1 | 1.3 |
| CCC1CCC(CO)CC1 + ClCl (chlorine) ⇌ CCC1CCC(CO)C(Cl)C1 + Cl (hydrogen chloride) | chlorination of a saturated carbon | -32.8 | -31.8 |
| CCC1CCC(CO)CC1 ⇌ C=C1CCC(CC)CC1 + O (water) | loss of water | 6.7 | -4.3 |
| CS(=O)N1CCN=N1 + ClCl (chlorine) ⇌ CS(=O)N1CC(Cl)N=N1 + Cl (hydrogen chloride) | chlorination of a saturated carbon | -27.2 | -26.7 |
| CS(=O)N1CCN=N1 + ClCl (chlorine) ⇌ O=S(CCl)N1CCN=N1 + Cl (hydrogen chloride) | chlorination of a saturated carbon | -23.2 | -22.8 |
| O=C1CC(C2CC2)CN1Cl + [H][H] (hydrogen) ⇌ CC(C)C1CC(=O)N(Cl)C1 | opening of the three-membered ring with hydrogen | -37.8 | -29.6 |
| O=C1CC(C2CC2)CN1Cl + ClCl (chlorine) ⇌ O=C1C(Cl)C(C2CC2)CN1Cl + Cl (hydrogen chloride) | chlorination of a saturated carbon | -26.3 | -25.7 |
| O=C1CC(C2CC2)CN1Cl + ClCl (chlorine) ⇌ O=C1CC(C2CC2Cl)CN1Cl + Cl (hydrogen chloride) | chlorination of a saturated carbon | -27.6 | -26.9 |
| O=C1CC(C2CC2)CN1Cl + [H][H] (hydrogen) ⇌ CCCC1CC(=O)N(Cl)C1 | opening of the three-membered ring with hydrogen | -36.0 | -28.3 |
| NCN1CCOC(Cl)C1 ⇌ NCN1C=COCC1 + Cl (hydrogen chloride) | loss of hydrogen chloride | 12.3 | 1.1 |
| NCN1CCOC(Cl)C1 + ClCl (chlorine) ⇌ NCN1CCOC(Cl)(Cl)C1 + Cl (hydrogen chloride) | chlorination of a saturated carbon | -27.7 | -26.9 |
| NCN1CCOC(Cl)C1 + O (water) ⇌ NCN1CCOC(O)C1 + Cl (hydrogen chloride) | exchange of chlorine for hydroxyl | -0.3 | 0.6 |
| NCN1CCOC(Cl)C1 + ClCl (chlorine) ⇌ NCN1CC(Cl)OC(Cl)C1 + Cl (hydrogen chloride) | chlorination of a saturated carbon | -29.8 | -29.3 |
| O=P(O)(O)Oc1cccc(-c2ccco2)c1 + O[N+](=O)[O-] (nitric acid) ⇌ O=[N+]([O-])c1ccc(-c2ccco2)cc1OP(=O)(O)O + O (water) | nitration of the aromatic ring with nitric acid | -27.8 | -25.1 |
| O=P(O)(O)Oc1cccc(-c2ccco2)c1 + O[N+](=O)[O-] (nitric acid) ⇌ O=[N+]([O-])c1ccoc1-c1cccc(OP(=O)(O)O)c1 + O (water) | nitration of the aromatic ring with nitric acid | -26.4 | -23.7 |
| O=P(O)(O)Oc1cccc(-c2ccco2)c1 + O (water) ⇌ O=P(O)(O)O (phosphoric acid) + Oc1cccc(-c2ccco2)c1 | hydrolysis of the phosphate | -0.8 | -2.0 |
| O=P(O)(O)Oc1cccc(-c2ccco2)c1 + ClCl (chlorine) ⇌ O=P(O)(O)Oc1cccc(-c2ccc(Cl)o2)c1 + Cl (hydrogen chloride) | chlorination of the aromatic ring | -26.6 | -25.8 |
| O=P(O)(O)Oc1cccc(-c2ccco2)c1 + ClCl (chlorine) ⇌ O=P(O)(O)Oc1cccc(-c2occc2Cl)c1 + Cl (hydrogen chloride) | chlorination of the aromatic ring | -25.4 | -24.6 |
| FC(F)(F)c1cocc1S + ClCl (chlorine) ⇌ FC(F)(F)c1coc(Cl)c1S + Cl (hydrogen chloride) | chlorination of the aromatic ring | -25.6 | -25.3 |
| FC(F)(F)c1cocc1S + ClCl (chlorine) ⇌ FC(F)(F)c1c(S)coc1Cl + Cl (hydrogen chloride) | chlorination of the aromatic ring | -22.6 | -22.3 |
| FC(F)(F)c1cocc1S + O[N+](=O)[O-] (nitric acid) ⇌ O=[N+]([O-])c1occ(S)c1C(F)(F)F + O (water) | nitration of the aromatic ring with nitric acid | -16.9 | -15.0 |
| FC(F)(F)c1cocc1S + C (methane) ⇌ Cc1cocc1S + FC(F)F (fluoroform) | exchange of groups with methane | 4.5 | 2.0 |
| FC(F)(F)c1cocc1S + O[N+](=O)[O-] (nitric acid) ⇌ O=[N+]([O-])c1occ(C(F)(F)F)c1S + O (water) | nitration of the aromatic ring with nitric acid | -24.3 | -22.4 |